# Reaction enthalpies from bond strengths, computed (gas phase, 298.15 K, bond dissociation enthalpies in kcal/mol, machine-learned potential, ±0.5 kcal/mol)

C=CC(=O)C=CCO + hydrogen bromide, Br -> C=CC(=O)C=CCBr + water, O; broken C-O in C=CC(=O)C=CCO 75.6, Br-H in hydrogen bromide, Br 87.2; formed C-Br in C=CC(=O)C=CCBr 51.8, O-H in water, O 118.6; ΔH 162.8 - 170.4 = -7.6 kcal/mol

N#CCNC(=O)CF + hydrogen bromide, Br -> FCBr + N#CCNC=O; broken C-C in N#CCNC(=O)CF 90.1, Br-H in hydrogen bromide, Br 87.2; formed C-Br in FCBr 69.8, C-H in N#CCNC=O 95.2; ΔH 177.3 - 165.0 = 12.3 kcal/mol

C=CC(SC#N)C1CCC1 + methane, C -> C=CC(C)SC#N + cyclobutane, C1CCC1; broken C-C in C=CC(SC#N)C1CCC1 77.0, C-H in methane, C 104.7; formed C-C in C=CC(C)SC#N 75.1, C-H in cyclobutane, C1CCC1 99.8; ΔH 181.7 - 174.9 = 6.8 kcal/mol

O=S(=O)(NCF)c1cccc(-c2ccccc2)c1 + methane, C -> CS(=O)(=O)c1cccc(-c2ccccc2)c1 + NCF; broken S-N in O=S(=O)(NCF)c1cccc(-c2ccccc2)c1 74.1, C-H in methane, C 104.7; formed S-C in CS(=O)(=O)c1cccc(-c2ccccc2)c1 71.8, N-H in NCF 104.0; ΔH 178.8 - 175.8 = 3.0 kcal/mol